Proton affinities, calculated (isolated molecules, 298.15 K, machine-learned potential, ±0.02 eV)

**FC1CC(Br)CO1**

| ion formed | atom | proton affinity (eV) |
| --- | --- | --- |
| FC1CC(Br)C[OH+]1 | O | 7.860 |

**OCC=NCc1ccccc1**

| ion formed | atom | proton affinity (eV) |
| --- | --- | --- |
| OCC=[NH+]Cc1ccccc1 | N | 9.934 |